Calculated reaction energies (isolated molecules, 298.15 K, machine-learned potential, ±3 kJ/mol)

reaction	type	ΔH (kJ/mol)	ΔG (kJ/mol)
C#CCN(C)C(=O)CC1CC1 + [H][H] ⇌ C#CCN(C)C(=O)CC(C)C	opening of the three-membered ring with hydrogen	-161.9	-128.3
C#CCN(C)C(=O)CC1CC1 + ClCl ⇌ C#CCN(C)C(=O)C(Cl)C1CC1 + Cl	chlorination of a saturated carbon	-121.3	-119.0
C#CCN(C)C(=O)CC1CC1 + ClCl ⇌ C#CCN(C)C(=O)CC1CC1Cl + Cl	chlorination of a saturated carbon	-120.5	-117.6
C#CCN(C)C(=O)CC1CC1 + C ⇌ C#CCN(C)C(C)=O + CC1CC1	exchange of groups with methane	8.1	-1.9
c1ccc(C2CCCC(c3ccccc3)C2)cc1 + ClCl ⇌ Clc1ccc(C2CCCC(c3ccccc3)C2)cc1 + Cl	chlorination of the aromatic ring	-123.7	-121.0
c1ccc(C2CCCC(c3ccccc3)C2)cc1 + ClCl ⇌ ClC1C(c2ccccc2)CCCC1c1ccccc1 + Cl	chlorination of a saturated carbon	-130.3	-127.0
c1ccc(C2CCCC(c3ccccc3)C2)cc1 + ClCl ⇌ Clc1ccccc1C1CCCC(c2ccccc2)C1 + Cl	chlorination of the aromatic ring	-122.0	-118.5
c1ccc(C2CCCC(c3ccccc3)C2)cc1 + O[N+](=O)[O-] ⇌ O=[N+]([O-])c1ccccc1C1CCCC(c2ccccc2)C1 + O	nitration of the aromatic ring with nitric acid	-116.9	-109.0
COCOC(=O)C(N)SC + C ⇌ COCOC(C)=O + CSCN	exchange of groups with methane	14.5	-0.1
COCOC(=O)C(N)SC + ClCl ⇌ CSC(N)C(=O)OCOCCl + Cl	chlorination of a saturated carbon	-130.9	-126.5
COCOC(=O)C(N)SC + C ⇌ COCOC=O + CSC(C)N	exchange of groups with methane	32.0	21.2
COCOC(=O)C(N)SC + O ⇌ COCO + CSC(N)C(=O)O	hydrolysis of the C(=O)-O bond	3.3	-2.8